Conformers, calculated (isolated molecules, atoms numbered as in the SMILES, hydrogens last, ±0.4 kJ/mol)

**C1CC[C@H]2SCC[C@H]3CCC[C@]32SC1**

| conformer | shape | relative energy (kJ/mol) |
| --- | --- | --- |
| 1 | C3 on C4 equatorial; C9 on C8 equatorial; C11 on C12 axial; S13 on C12 equatorial | 0.0 |
| 2 | C3 on C4 equatorial; C9 on C8 equatorial; C11 on C12 axial; S13 on C12 equatorial | 1.7 |
| 3 | differs in other angles | 8.8 |

**C1CC[C@H]2SCC[C@@H]3CCN[C@H]3[C@H]2NC1**

| conformer | shape | relative energy (kJ/mol) |
| --- | --- | --- |
| 1 | hydrogen bond N14-H···N11 2.18 Å | 0.0 |
| 2 | differs in other angles | 1.5 |
| 3 | differs in other angles | 10.4 |
| 4 | differs in other angles | 12.1 |
| 5 | differs in other angles | 26.8 |

**C1CC[C@H]2SCC[C@@H]3CCN[C@H]3[C@@H]2NC1**

| conformer | shape | relative energy (kJ/mol) |
| --- | --- | --- |
| 1 | hydrogen bond N14-H···N11 2.14 Å | 0.0 |
| 2 | hydrogen bond N11-H···N14 2.19 Å | 2.7 |
| 3 | hydrogen bond N14-H···N11 2.16 Å | 17.5 |
| 4 | differs in other angles | 18.5 |